Calculated effects of one substituent (isolated molecules, 298.15 K, ±0.02 eV):

**Bond dissociation enthalpy**

| substituent | molecule | product | bond dissociation enthalpy (eV) |
| --- | --- | --- | --- |
| isopropyl | CC(C)c1cc2ccc(S)cc2o1 | CC(C)c1cc2ccc(S)[c]c2o1 + [H] | 4.987 |
| ethyl | CCc1cc2ccc(S)cc2o1 | CCc1cc2ccc(S)[c]c2o1 + [H] | 4.987 |
| benzyl | Sc1ccc2cc(Cc3ccccc3)oc2c1 | Sc1[c]c2oc(Cc3ccccc3)cc2cc1 + [H] | 4.988 |
| acetamido | CC(=O)Nc1cc2ccc(S)cc2o1 | CC(=O)Nc1cc2ccc(S)[c]c2o1 + [H] | 4.990 |
| hydroxymethyl | OCc1cc2ccc(S)cc2o1 | OCc1cc2ccc(S)[c]c2o1 + [H] | 4.991 |
| phenyl | Sc1ccc2cc(-c3ccccc3)oc2c1 | Sc1[c]c2oc(-c3ccccc3)cc2cc1 + [H] | 4.992 |
| vinyl | C=Cc1cc2ccc(S)cc2o1 | C=Cc1cc2ccc(S)[c]c2o1 + [H] | 4.994 |
| H | Sc1ccc2ccoc2c1 | Sc1[c]c2occc2cc1 + [H] | 4.994 |
| methylthio | CSc1cc2ccc(S)cc2o1 | CSc1cc2ccc(S)[c]c2o1 + [H] | 4.994 |
| methoxy | COc1cc2ccc(S)cc2o1 | COc1cc2ccc(S)[c]c2o1 + [H] | 4.996 |
| acetoxy | CC(=O)Oc1cc2ccc(S)cc2o1 | CC(=O)Oc1cc2ccc(S)[c]c2o1 + [H] | 4.996 |
| acetyl | CC(=O)c1cc2ccc(S)cc2o1 | CC(=O)c1cc2ccc(S)[c]c2o1 + [H] | 5.001 |
| ethynyl | C#Cc1cc2ccc(S)cc2o1 | C#Cc1cc2ccc(S)[c]c2o1 + [H] | 5.003 |
| methoxycarbonyl | COC(=O)c1cc2ccc(S)cc2o1 | COC(=O)c1cc2ccc(S)[c]c2o1 + [H] | 5.006 |
| chloro | Sc1ccc2cc(Cl)oc2c1 | Sc1[c]c2oc(Cl)cc2cc1 + [H] | 5.006 |
| formyl | O=Cc1cc2ccc(S)cc2o1 | O=Cc1cc2ccc(S)[c]c2o1 + [H] | 5.007 |
| carboxy | O=C(O)c1cc2ccc(S)cc2o1 | O=C(O)c1cc2ccc(S)[c]c2o1 + [H] | 5.010 |
| dimethylamino | CN(C)c1cc2ccc(S)cc2o1 | CN(C)c1cc2ccc(S)[c]c2o1 + [H] | 5.011 |
| methylsulfonyl | CS(=O)(=O)c1cc2ccc(S)cc2o1 | CS(=O)(=O)c1cc2ccc(S)[c]c2o1 + [H] | 5.014 |
| cyano | N#Cc1cc2ccc(S)cc2o1 | N#Cc1cc2ccc(S)[c]c2o1 + [H] | 5.018 |

**Proton affinity**

| substituent | molecule | product | proton affinity (eV) |
| --- | --- | --- | --- |
| fluoro | C[Si](C)(C)CC(=O)F | C[Si](C)(C)CC(=[OH+])F | 8.240 |
| trifluoromethoxy | C[Si](C)(C)CC(=O)OC(F)(F)F | C[Si](C)(C)CC(=[OH+])OC(F)(F)F | 8.320 |
| H | C[Si](C)(C)CC=O | C[Si](C)(C)CC=[OH+] | 8.820 |
| acetoxy | CC(=O)OC(=O)C[Si](C)(C)C | CC(=O)OC(=[OH+])C[Si](C)(C)C | 9.114 |
| isopropenyl | C=C(C)C(=O)C[Si](C)(C)C | C=C(C)C(=[OH+])C[Si](C)(C)C | 9.204 |
| dimethylphosphino | CP(C)C(=O)C[Si](C)(C)C | CP(C)C(=[OH+])C[Si](C)(C)C | 9.264 |
| 4-aminophenyl | C[Si](C)(C)CC(=O)c1ccc(N)cc1 | C[Si](C)(C)CC(=[OH+])c1ccc(N)cc1 | 9.825 |

| substituent | molecule | product | proton affinity (eV) |
| --- | --- | --- | --- |
| chloromethyl | CSCOC(=O)OCCCl | CSC[OH+]C(=O)OCCCl | 7.807 |
| H | COC(=O)OCSC | COC(=O)[OH+]CSC | 7.895 |
| phenoxy | CSCOC(=O)OCOc1ccccc1 | CSC[OH+]C(=O)OCOc1ccccc1 | 7.954 |
| dimethylphosphino | CSCOC(=O)OCP(C)C | CSC[OH+]C(=O)OCP(C)C | 7.963 |
| vinyl | C=CCOC(=O)OCSC | C=CCOC(=O)[OH+]CSC | 7.971 |
| 2-thienyl | CSCOC(=O)OCc1cccs1 | CSC[OH+]C(=O)OCc1cccs1 | 7.994 |
| 2-furyl | CSCOC(=O)OCc1ccco1 | CSC[OH+]C(=O)OCc1ccco1 | 8.026 |